Bond dissociation enthalpy by substituent, computed (gas phase, 298.15 K, from a machine-learned potential, ±0.02 eV)

| substituent | molecule | product | bond dissociation enthalpy (eV) |
| --- | --- | --- | --- |
| propynyl | CC#CC(Cl)CCc1ccccc1 | CC#C[C](Cl)CCc1ccccc1 + [H] | 3.732 |
| 4-methoxyphenyl | COc1ccc(C(Cl)CCc2ccccc2)cc1 | COc1ccc([C](Cl)CCc2ccccc2)cc1 + [H] | 3.772 |
| methyl | CC(Cl)CCc1ccccc1 | C[C](Cl)CCc1ccccc1 + [H] | 4.174 |
| fluoromethyl | FCC(Cl)CCc1ccccc1 | FC[C](Cl)CCc1ccccc1 + [H] | 4.202 |
| H | ClCCCc1ccccc1 | Cl[CH]CCc1ccccc1 + [H] | 4.250 |
| acetoxy | CC(=O)OC(Cl)CCc1ccccc1 | CC(=O)O[C](Cl)CCc1ccccc1 + [H] | 4.259 |